Conformers, computed (gas phase, atoms numbered as in the SMILES, hydrogens last, machine-learned potential, ±0.4 kJ/mol)

SC1=C[C@@H]1c1ccncc1:

conformer: shape | energy above the lowest (kJ/mol)
1: H11-S1-C2-C3 178°; C3-C4-C5-C6 -31° | 0.00
2: H11-S1-C2-C3 2°; C3-C4-C5-C6 60° | 14.92

COCNC(=O)[C@@H](CC#N)C(N)=O:

1: C1-O2-C3-N4 -70°; O2-C3-N4-C5 101°; C3-N4-C5-O6 3°; N4-C5-C7-C8 -87°; C5-C7-C8-C9 -171°; hydrogen bond N4-H···O13 1.96 Å | 0.00
2: C1-O2-C3-N4 72°; O2-C3-N4-C5 82°; C3-N4-C5-O6 5°; N4-C5-C7-C8 96°; C5-C7-C8-C9 -66°; hydrogen bond N12-H···O6 1.91 Å | 1.68
3: C1-O2-C3-N4 -177°; O2-C3-N4-C5 89°; C3-N4-C5-O6 9°; N4-C5-C7-C8 -84°; C5-C7-C8-C9 -171°; hydrogen bond N4-H···O13 1.96 Å | 6.74
4: C1-O2-C3-N4 -177°; O2-C3-N4-C5 82°; C3-N4-C5-O6 12°; N4-C5-C7-C8 76°; C5-C7-C8-C9 -73°; hydrogen bond N12-H···O6 1.89 Å | 7.22
5: C1-O2-C3-N4 67°; O2-C3-N4-C5 72°; C3-N4-C5-O6 178°; N4-C5-C7-C8 108°; C5-C7-C8-C9 -64°; hydrogen bond N12-H···O6 1.96 Å | 7.79